## Deprotonation enthalpies, computed (gas phase, 298.15 K, machine-learned potential, ±0.02 eV)

### CC(=O)CCO[SiH3]

ion formed: atom, deprotonation enthalpy (eV)
CC(=O)[CH-]CO[SiH3]: C, 15.568
[CH2-]C(=O)CCO[SiH3]: C, 15.731

### CN(C)COCCO

CN(C)COCC[O-]: O, 16.089

### O=C(CS)OCC1CC1

O=C(C[S-])OCC1CC1: S, 14.956
O=C([CH-]S)OCC1CC1: C, 15.539

### O=C(NCF)NCF

O=C([N-]CF)NCF: N, 15.006

### COCC1CN1CC#N

COCC1CN1[CH-]C#N: C, 15.968